# Bond strengths, computed (isolated molecules, 298.15 K, some bonds left out, ±0.5 kcal/mol)

## CP(C)C(=O)C(=O)c1cccs1

bond  radicals formed                                   bond dissociation enthalpy (kcal/mol)
C-P   C[P]C + O=[C]C(=O)c1cccs1                         64.5
C-C   CP(C)[C]=O + O=[C]c1cccs1                         66.9
C-P   [CH3] (methyl radical) + C[P]C(=O)C(=O)c1cccs1    73.4
C-H   [CH2]P(C)C(=O)C(=O)c1cccs1 + [H] (hydrogen atom)  97.0
C-C   CP(C)C(=O)[C]=O + [c]1cccs1                       102.4
C-H   CP(C)C(=O)C(=O)c1[c]ccs1 + [H] (hydrogen atom)    115.6
C-H   CP(C)C(=O)C(=O)c1c[c]cs1 + [H] (hydrogen atom)    115.9
C-H   CP(C)C(=O)C(=O)c1cc[c]s1 + [H] (hydrogen atom)    117.3

## CP(C)C(=O)C=O

bond  radicals formed                          bond dissociation enthalpy (kcal/mol)
C-P   C[P]C + O=[C]C=O                         63.7
C-C   CP(C)[C]=O + [CH]=O (formyl radical)     65.5
C-P   [CH3] (methyl radical) + C[P]C(=O)C=O    75.9
C-H   CP(C)C(=O)[C]=O + [H] (hydrogen atom)    86.8
C-H   [CH2]P(C)C(=O)C=O + [H] (hydrogen atom)  97.3

## CS(=O)(=O)C(=O)C(=O)Cl

bond  radicals formed                                   bond dissociation enthalpy (kcal/mol)
C-S   C[S](=O)=O + O=[C]C(=O)Cl                         51.7
C-S   [CH3] (methyl radical) + O=C(Cl)C(=O)[S](=O)=O    71.7
C-Cl  CS(=O)(=O)C(=O)[C]=O + [Cl] (chlorine atom)       73.4
C-H   [CH2]S(=O)(=O)C(=O)C(=O)Cl + [H] (hydrogen atom)  105.4

## CS(=O)(=O)C(=O)C(=O)c1ccc(F)cc1

bond  radicals formed                                            bond dissociation enthalpy (kcal/mol)
C-S   C[S](=O)=O + O=[C]C(=O)c1ccc(F)cc1                         51.1
C-S   [CH3] (methyl radical) + O=C(C(=O)[S](=O)=O)c1ccc(F)cc1    66.8
C-C   CS(=O)(=O)C(=O)[C]=O + Fc1cc[c]cc1                         93.3
C-H   [CH2]S(=O)(=O)C(=O)C(=O)c1ccc(F)cc1 + [H] (hydrogen atom)  103.5
C-H   CS(=O)(=O)C(=O)C(=O)c1[c]cc(F)cc1 + [H] (hydrogen atom)    113.8
C-H   CS(=O)(=O)C(=O)C(=O)c1c[c]c(F)cc1 + [H] (hydrogen atom)    115.7
C-F   CS(=O)(=O)C(=O)C(=O)c1cc[c]cc1 + [F] (fluorine atom)       126.8